**Calculated bonds broken and formed (isolated molecules, 298.15 K, bond dissociation enthalpies in kcal/mol, ±0.6 kcal/mol)**

CC(=O)OCNC(=O)Cc1ccccc1 + ClCl (chlorine) -> CC(=O)OCl + O=C(Cc1ccccc1)NCCl; broken O-C in CC(=O)OCNC(=O)Cc1ccccc1 85.9, Cl-Cl in ClCl (chlorine) 57.8; formed O-Cl in CC(=O)OCl 47.0, C-Cl in O=C(Cc1ccccc1)NCCl 78.1; ΔH 143.7 - 125.1 = 18.6 kcal/mol